Calculated conformers (isolated molecules, atoms numbered as in the SMILES, hydrogens last, machine-learned potential, ±0.4 kJ/mol)

CS[C@]12SC[C@H](C#Cc3cnccn3)[C@H]1C[C@H]2C(C)=O:

conformer: shape, energy above the lowest (kJ/mol)
1: C1-S2-C3-S4 61°; C16-C17-C18-C19 -179°, 0.0
2: C1-S2-C3-S4 62°; C16-C17-C18-C19 -179°, 0.6
3: C1-S2-C3-S4 58°; C16-C17-C18-C19 -175°, 12.0
4: C1-S2-C3-S4 -64°; C16-C17-C18-C19 -174°, 17.7
5: C1-S2-C3-S4 176°; C16-C17-C18-C19 -177°, 20.9

CS[C@]12SC[C@H](C#Cc3cnccn3)[C@@H]1C[C@H]2C(C)=O:

1: C1-S2-C3-S4 -73°; C16-C17-C18-C19 -179°, 0.0
2: C1-S2-C3-S4 -73°; C16-C17-C18-C19 180°, 0.2
3: C1-S2-C3-S4 -73°; C16-C17-C18-C19 -179°, 0.6
4: C1-S2-C3-S4 172°; C16-C17-C18-C19 -179°, 6.9

C[C@]1([C@H](O)c2ccncc2NO)Cc2nc(OC(F)(F)F)[nH]c2N1:

1: C1-C2-C3-O4 -175°; C2-C3-O4-H29 -94°; C2-C3-C5-C6 -87°; C9-C10-N11-O12 85°; C10-N11-O12-H34 81°, 0.0
2: C1-C2-C3-O4 177°; C2-C3-O4-H29 27°; C2-C3-C5-C6 -94°; C9-C10-N11-O12 -22°; C10-N11-O12-H34 118°; hydrogen bond N11-H···O4 2.02 Å, 3.2
3: C1-C2-C3-O4 177°; C2-C3-O4-H29 32°; C2-C3-C5-C6 -95°; C9-C10-N11-O12 -21°; C10-N11-O12-H34 119°; hydrogen bond N11-H···O4 2.02 Å, 3.5
4: C1-C2-C3-O4 64°; C2-C3-O4-H29 165°; C2-C3-C5-C6 -96°; C9-C10-N11-O12 -34°; C10-N11-O12-H34 123°; hydrogen bond N11-H···O4 2.03 Å; hydrogen bond N24-H···O4 2.21 Å, 10.6
5: C1-C2-C3-O4 157°; C2-C3-O4-H29 -13°; C2-C3-C5-C6 -104°; C9-C10-N11-O12 -18°; C10-N11-O12-H34 -57°; hydrogen bond N11-H···O4 2.20 Å, 14.1

C[C@]1([C@@H](O)c2ccncc2NO)Cc2nc(OC(F)(F)F)[nH]c2N1:

1: C1-C2-C3-O4 -62°; C2-C3-O4-H29 -175°; C2-C3-C5-C6 -92°; C9-C10-N11-O12 15°; C10-N11-O12-H34 -120°, 0.0
2: C1-C2-C3-O4 -62°; C2-C3-O4-H29 -175°; C2-C3-C5-C6 -92°; C9-C10-N11-O12 15°; C10-N11-O12-H34 -121°, 0.1
3: C1-C2-C3-O4 167°; C2-C3-O4-H29 -42°; C2-C3-C5-C6 87°; C9-C10-N11-O12 28°; C10-N11-O12-H34 -123°; hydrogen bond N11-H···O4 1.96 Å, 2.4
4: C1-C2-C3-O4 170°; C2-C3-O4-H29 -48°; C2-C3-C5-C6 -6°; C9-C10-N11-O12 -16°; C10-N11-O12-H34 120°; hydrogen bond N11-H···O4 2.09 Å, 9.1

NS(=O)(=O)c1c[nH]nn1:

1: H10-N1-S2-O3 -49°; N1-S2-C5-C6 180°, 0.0
2: H10-N1-S2-O3 1°; N1-S2-C5-C6 -121°, 1.7
3: H10-N1-S2-O3 129°; N1-S2-C5-C6 1°, 11.0

CCC(=O)NCCC(C)=O:

1: C1-C2-C3-O4 42°; C2-C3-N5-C6 177°; C3-N5-C6-C7 -79°; N5-C6-C7-C8 -63°; C6-C7-C8-C9 175°, 0.0
2: C1-C2-C3-O4 -43°; C2-C3-N5-C6 174°; C3-N5-C6-C7 -82°; N5-C6-C7-C8 -63°; C6-C7-C8-C9 177°, 0.2
3: C1-C2-C3-O4 1°; C2-C3-N5-C6 175°; C3-N5-C6-C7 -80°; N5-C6-C7-C8 -64°; C6-C7-C8-C9 -180°, 0.7
4: C1-C2-C3-O4 -3°; C2-C3-N5-C6 -174°; C3-N5-C6-C7 79°; N5-C6-C7-C8 63°; C6-C7-C8-C9 -175°, 0.7